Heats of reaction (calculated, isolated molecules, 298.15 K, ±3 kJ/mol)

reaction	reaction enthalpy (kJ/mol)	ΔG (kJ/mol)	log10 K
CC(C)c1cc(C(=O)O)on1 → O=C(O)c1cc(C2CC2)no1 + [H][H] (hydrogen)	155.7	123.0	-21.5
COC(=O)c1cc(C2CC2)no1 + O (water) → O=C(O)c1cc(C2CC2)no1 + CO (methanol)	22.8	17.8	-3.1
CNC(=O)c1cc(C2CC2)no1 + O (water) → O=C(O)c1cc(C2CC2)no1 + CN (methylamine)	45.6	43.4	-7.6
c1cc(C2CC2)no1 + O=C=O (carbon dioxide) → O=C(O)c1cc(C2CC2)no1	32.9	77.0	-13.5